# Bond dissociation enthalpy by substituent, computed (gas phase, 298.15 K, ±2 kJ/mol)

substituent,molecule,product,bond dissociation enthalpy (kJ/mol)
cyano,CP(C)NC(C#N)C(=O)O,CP(C)N[C](C#N)C(=O)O + [H],305.5
2-thienyl,CP(C)NC(C(=O)O)c1cccs1,CP(C)N[C](C(=O)O)c1cccs1 + [H],307.3
H,CP(C)NCC(=O)O,CP(C)N[CH]C(=O)O + [H],330.2
difluoromethyl,CP(C)NC(C(=O)O)C(F)F,CP(C)N[C](C(=O)O)C(F)F + [H],346.4
trifluoromethyl,CP(C)NC(C(=O)O)C(F)(F)F,CP(C)N[C](C(=O)O)C(F)(F)F + [H],359.0

substituent,molecule,product,bond dissociation enthalpy (kJ/mol)
ethyl,CCC(=O)c1cccc(CC)c1,[CH2]C + CCc1cccc([C]=O)c1,351.3
tert-butyl,CCC(=O)c1cccc(C(C)(C)C)c1,[CH2]C + CC(C)(C)c1cccc([C]=O)c1,351.7
acetyl,CCC(=O)c1cccc(C(C)=O)c1,[CH2]C + CC(=O)c1cccc([C]=O)c1,354.0
acetamido,CCC(=O)c1cccc(NC(C)=O)c1,[CH2]C + CC(=O)Nc1cccc([C]=O)c1,354.1
carbamoyl,CCC(=O)c1cccc(C(N)=O)c1,[CH2]C + NC(=O)c1cccc([C]=O)c1,354.6

substituent,molecule,product,bond dissociation enthalpy (kJ/mol)
methoxy,C=CCNC(=O)NOC,C=CCN[C]=O + CO[NH],318.1
4-fluorophenyl,C=CCNC(=O)Nc1ccc(F)cc1,C=CCN[C]=O + [NH]c1ccc(F)cc1,335.0
propargyl,C#CCNC(=O)NCC=C,C#CC[NH] + C=CCN[C]=O,392.2
fluoromethyl,C=CCNC(=O)NCF,C=CCN[C]=O + [NH]CF,393.9
silyl,C=CCNC(=O)N[SiH3],C=CCN[C]=O + [NH][SiH3],432.7